## Calculated geometry (gas phase, Å, at the energy minimum)

### C=CCCOC(=O)OCC, C7H12O3

Rotational constants (GHz): 5.068, 0.461, 0.451

22
C=CCCOC(=O)OCC C7H12O3
C -2.082 0.034 -0.058
O 2.049 -0.451 0.402
H -4.636 -0.899 0.351
H -1.516 -1.556 -1.406
C 0.989 0.018 -0.250
H -1.611 0.936 0.337
C -3.368 0.381 -0.739
H -5.447 0.116 -0.964
H 2.682 1.358 1.170
O 0.113 -0.977 -0.383
H 5.011 0.511 1.549
O 0.849 1.145 -0.652
H 3.428 0.886 -0.355
C -1.117 -0.617 -1.033
H -3.313 1.117 -1.534
C -4.546 -0.164 -0.438
H -2.267 -0.647 0.773
C 4.192 -0.182 1.367
H -0.900 0.046 -1.868
H 3.827 -0.548 2.324
H 4.572 -1.026 0.796
C 3.092 0.518 0.612

### CC(C)[C@@H]1NCC[C@@H]([N+](=O)[O-])CO1, C8H16N2O3

Rotational constants (GHz): 1.630, 0.512, 0.468

29
CC(C)[C@@H]1NCC[C@@H]([N+](=O)[O-])CO1 C8H16N2O3
H 0.374 -2.741 1.596
H -0.372 -1.121 -2.237
C 2.240 0.164 1.851
H -0.483 1.663 1.213
C 1.249 -2.140 1.830
C -1.918 1.118 -0.313
C 0.665 -0.517 0.021
O -0.555 -1.205 -0.170
H 1.398 1.309 -0.531
H 1.458 -0.987 -0.580
C -0.535 1.631 0.119
N 0.514 0.826 -0.490
N -1.271 1.140 -2.726
C -1.861 0.317 -1.600
H -2.329 0.449 0.442
H -2.872 0.133 -1.964
H 3.091 -0.116 1.225
H -0.403 2.645 -0.249
C -1.121 -1.030 -1.452
H 2.528 -0.002 2.888
H 0.159 -0.315 2.079
H 1.485 -2.264 2.887
H 2.092 -2.527 1.254
H -1.836 -1.842 -1.557
H -2.602 1.955 -0.430
C 1.015 -0.671 1.500
H 2.059 1.231 1.722
O -1.305 2.355 -2.620
O -0.864 0.539 -3.706

### Cc1ccc(CO[SiH2]N(C)C)cc1, C10H17NOSi

Rotational constants (GHz): 1.127, 0.486, 0.413

30
Cc1ccc(CO[SiH2]N(C)C)cc1 C10H17NOSi
H -1.082 -0.888 1.743
H 3.440 0.348 0.203
C -2.432 -0.785 -1.441
C -0.714 1.798 1.754
H -3.827 1.742 -0.387
H 3.149 -3.115 0.985
H -0.581 0.211 -3.092
C -0.510 0.542 -2.052
C 1.541 1.061 0.903
H 4.065 -1.944 0.037
H -3.425 -0.743 -0.993
C 0.817 -1.604 1.048
H -0.333 2.777 1.443
H 0.527 -2.646 1.108
H -1.732 2.998 -0.844
C -0.088 -0.619 1.412
H -0.100 1.551 -2.046
C 2.451 0.069 0.544
N -1.822 0.530 -1.435
H 0.193 -0.115 -1.530
O -2.013 1.585 1.230
Si -2.358 1.744 -0.373
C 0.266 0.730 1.344
C 2.104 -1.276 0.609
H -1.833 -1.513 -0.882
H 2.749 -2.850 -0.706
H 1.828 2.103 0.833
H -0.817 1.814 2.840
C 3.072 -2.354 0.210
H -2.537 -1.151 -2.465

### O=S(=O)(c1ncc2nonc2n1)[C@@H]1CC[C@H]2CCC[C@@H]2CNC1, C14H19N5O3S

Rotational constants (GHz): 0.498, 0.137, 0.122

42
O=S(=O)(c1ncc2nonc2n1)[C@@H]1CC[C@H]2CCC[C@@H]2CNC1 C14H19N5O3S
O -1.854 2.892 1.366
H -0.987 -1.490 0.696
H 0.736 2.164 1.289
H -0.166 -2.115 2.926
C -0.178 4.333 -3.062
H 1.268 -0.162 3.651
H -0.514 -5.162 -0.059
O -2.235 0.824 0.046
H 1.659 -4.316 0.567
C -1.139 3.303 -3.182
N -1.575 3.262 -4.426
N -1.518 2.502 -2.146
S -1.384 1.901 0.444
C 0.342 -0.667 -0.767
C 0.819 -1.800 2.546
C 0.965 -2.327 1.122
H 1.885 0.214 0.446
H 1.958 -2.043 0.762
C -0.118 0.471 2.314
C 0.971 0.531 -0.060
C -0.110 -1.811 0.131
C -0.533 -3.048 -0.666
C 0.433 4.527 -1.788
O -0.884 4.259 -5.047
N -0.022 4.926 -4.225
H 0.199 -3.245 -1.456
H 1.194 5.276 -1.615
N 0.063 3.766 -0.801
H -0.331 1.194 3.100
H -1.508 -2.924 -1.136
H 1.279 1.261 -0.812
H 1.573 -2.287 3.166
C -0.906 2.807 -1.045
H -1.020 -0.131 2.186
N 1.015 -0.360 2.696
H -1.332 -4.066 1.051
H 0.840 -4.289 2.118
C 0.177 1.266 1.021
H 1.100 -1.056 -1.455
C 0.824 -3.871 1.111
H -0.504 -0.347 -1.379
C -0.483 -4.162 0.370

### CO[C@@H]1C[C@@H](C(C)C)C[C@@H]2SCC[C@@H]21, C12H22OS

Rotational constants (GHz): 0.730, 0.524, 0.334

36
CO[C@@H]1C[C@@H](C(C)C)C[C@@H]2SCC[C@@H]21 C12H22OS
H 0.912 -2.907 -0.215
H -1.191 4.306 1.080
H 0.562 -0.076 -3.457
H 0.325 -2.160 2.865
H 2.141 -0.811 -3.175
H -2.328 0.800 0.668
C 0.917 -0.356 0.796
C 0.644 1.267 -1.045
H -1.025 -1.835 3.963
C -1.247 0.957 0.639
C 0.704 -1.239 -1.613
C 1.064 -0.961 -3.069
C -0.578 -0.339 1.086
H -1.053 -1.171 0.547
H -0.386 -1.298 -1.547
C 1.268 -2.595 -1.196
C 1.206 -0.113 -0.690
H 0.853 1.537 -2.079
H 0.979 -3.364 -1.912
C -0.711 -1.817 2.924
H 1.392 0.431 1.386
H 1.350 -1.299 1.127
H -2.696 3.375 1.078
C -0.944 2.175 1.508
S -1.470 3.070 -0.974
H -1.305 2.033 2.525
O -0.860 -0.492 2.469
C -0.860 1.358 -0.791
C -1.637 3.348 0.826
H 2.360 -2.561 -1.163
H 2.294 -0.074 -0.817
H 0.130 2.354 1.557
H 0.782 -1.804 -3.699
H -1.399 0.749 -1.518
H -1.341 -2.502 2.347
H 1.148 2.016 -0.431